**Effects of one substituent (calculated, isolated molecules, 298.15 K, ±0.5 kcal/mol)**

Bond dissociation enthalpy

substituent: molecule | product | bond dissociation enthalpy (kcal/mol)
aminomethyl: C=CCCN | [CH]=CCCN + [H] | 111.1
cyanomethyl: C=CCCC#N | [CH]=CCCC#N + [H] | 110.8
oxiranyl: allyloxirane (C=CCC1CO1) | [CH]=CCC1CO1 + [H] | 111.1
4-chlorophenyl: C=CCc1ccc(Cl)cc1 | [CH]=CCc1ccc(Cl)cc1 + [H] | 111.4
methyl: 1-butene (C=CCC) | [CH]=CCC + [H] | 111.4
chloro: C=CCCl | [CH]=CCCl + [H] | 111.6
4-cyanophenyl: C=CCc1ccc(C#N)cc1 | [CH]=CCc1ccc(C#N)cc1 + [H] | 111.4
dihydroxyboryl: C=CCB(O)O | [CH]=CCB(O)O + [H] | 111.1

substituent: molecule | product | bond dissociation enthalpy (kcal/mol)
methoxy: COc1ccc2ccc(-c3ccccc3)nc2c1 | COc1ccc2[c]cc(-c3ccccc3)nc2c1 + [H] | 112.3
hydroxymethyl: OCc1ccc2ccc(-c3ccccc3)nc2c1 | OCc1ccc2[c]cc(-c3ccccc3)nc2c1 + [H] | 112.4
hydroxy: Oc1ccc2ccc(-c3ccccc3)nc2c1 | Oc1ccc2[c]cc(-c3ccccc3)nc2c1 + [H] | 112.3
fluoro: Fc1ccc2ccc(-c3ccccc3)nc2c1 | Fc1ccc2[c]cc(-c3ccccc3)nc2c1 + [H] | 112.4
aminomethyl: NCc1ccc2ccc(-c3ccccc3)nc2c1 | NCc1ccc2[c]cc(-c3ccccc3)nc2c1 + [H] | 112.3
formyl: O=Cc1ccc2ccc(-c3ccccc3)nc2c1 | O=Cc1ccc2[c]cc(-c3ccccc3)nc2c1 + [H] | 112.6
chloro: Clc1ccc2ccc(-c3ccccc3)nc2c1 | Clc1ccc2[c]cc(-c3ccccc3)nc2c1 + [H] | 112.5
H: c1ccc(-c2ccc3ccccc3n2)cc1 | [c]1cc(-c2ccccc2)nc2ccccc12 + [H] | 112.3

Deprotonation enthalpy

substituent: molecule | product | deprotonation enthalpy (kcal/mol)
methyl: CC(N)C(=O)NCC(C)(C)C | CC(N)C(=O)[N-]CC(C)(C)C | 356.3
dimethylamino: CN(C)C(N)C(=O)NCC(C)(C)C | CN(C)C(N)C(=O)[N-]CC(C)(C)C | 356.6
trifluoromethyl: CC(C)(C)CNC(=O)C(N)C(F)(F)F | CC(C)(C)C[N-]C(=O)C(N)C(F)(F)F | 346.4
mercapto: CC(C)(C)CNC(=O)C(N)S | CC(C)(C)C[N-]C(=O)C(N)S | 351.9
methoxycarbonyl: COC(=O)C(N)C(=O)NCC(C)(C)C | COC(=O)C(N)C(=O)[N-]CC(C)(C)C | 350.0
carboxy: CC(C)(C)CNC(=O)C(N)C(=O)O | CC(C)(C)C[N-]C(=O)C(N)C(=O)O | 338.6
ethyl: CCC(N)C(=O)NCC(C)(C)C | CCC(N)C(=O)[N-]CC(C)(C)C | 355.6
acetyl: CC(=O)C(N)C(=O)NCC(C)(C)C | CC(=O)C(N)C(=O)[N-]CC(C)(C)C | 349.4